Conformers, calculated (isolated molecules, atoms numbered as in the SMILES, hydrogens last, from a machine-learned potential, ±0.004 eV)

CC(=N)P(C)C

| conformer | shape | ΔE (eV) |
| --- | --- | --- |
| 1 | C1-C2-P4-C5 -28° | 0.000 |
| 2 | C1-C2-P4-C5 129° | 0.066 |

O=C(NC1CCCCCCC1)c1ccccn1

| conformer | shape | ΔE (eV) |
| --- | --- | --- |
| 1 | O1-C2-N3-C4 1°; C2-N3-C4-C5 79°; O1-C2-C12-C13 3° | 0.000 |
| 2 | O1-C2-N3-C4 -1°; C2-N3-C4-C5 -81°; O1-C2-C12-C13 -2° | 0.002 |
| 3 | O1-C2-N3-C4 -1°; C2-N3-C4-C5 -162°; O1-C2-C12-C13 1° | 0.013 |
| 4 | O1-C2-N3-C4 0°; C2-N3-C4-C5 66°; O1-C2-C12-C13 0° | 0.057 |
| 5 | O1-C2-N3-C4 1°; C2-N3-C4-C5 -156°; O1-C2-C12-C13 2° | 0.065 |

C[C@@]1(C(=O)O)CCSC1

| conformer | shape | ΔE (eV) |
| --- | --- | --- |
| 1 | C1-C2-C3-O4 106°; C2-C3-O5-H13 179° | 0.000 |
| 2 | C1-C2-C3-O4 115°; C2-C3-O5-H13 180° | 0.035 |
| 3 | C1-C2-C3-O4 -116°; C2-C3-O5-H13 -179° | 0.041 |
| 4 | C1-C2-C3-O4 27°; C2-C3-O5-H13 -2° | 0.120 |
| 5 | C1-C2-C3-O4 8°; C2-C3-O5-H13 2° | 0.162 |

C#CC/C=C(/C)OC(F)(F)F

| conformer | shape | ΔE (eV) |
| --- | --- | --- |
| 1 | C2-C3-C4-C5 129°; C4-C5-O7-C8 -133°; C5-O7-C8-F9 44° | 0.000 |
| 2 | C2-C3-C4-C5 125°; C4-C5-O7-C8 -132°; C5-O7-C8-F9 165° | 0.000 |
| 3 | C2-C3-C4-C5 122°; C4-C5-O7-C8 132°; C5-O7-C8-F9 -165° | 0.001 |

O=C(O)C[C@@H]1N[C@H]1c1ccc(Cl)cc1

| conformer | shape | ΔE (eV) |
| --- | --- | --- |
| 1 | O1-C2-O3-H15 0°; O1-C2-C4-C5 1°; C2-C4-C5-N6 157°; N6-C7-C8-C9 125° | 0.000 |
| 2 | O1-C2-O3-H15 0°; O1-C2-C4-C5 -7°; C2-C4-C5-N6 156°; N6-C7-C8-C9 -177° | 0.015 |
| 3 | O1-C2-O3-H15 -172°; O1-C2-C4-C5 142°; C2-C4-C5-N6 39°; N6-C7-C8-C9 -71°; hydrogen bond O3-H···N6 1.77 Å | 0.025 |
| 4 | O1-C2-O3-H15 0°; O1-C2-C4-C5 -15°; C2-C4-C5-N6 -84°; N6-C7-C8-C9 114° | 0.044 |
| 5 | O1-C2-O3-H15 175°; O1-C2-C4-C5 -132°; C2-C4-C5-N6 -63°; N6-C7-C8-C9 121°; hydrogen bond O3-H···N6 1.89 Å | 0.050 |

N#CCCCCBr

| conformer | shape | ΔE (eV) |
| --- | --- | --- |
| 1 | C2-C3-C4-C5 -54°; C3-C4-C5-C6 -52°; C4-C5-C6-Br7 -58° | 0.000 |
| 2 | C2-C3-C4-C5 61°; C3-C4-C5-C6 -180°; C4-C5-C6-Br7 -65° | 0.012 |
| 3 | C2-C3-C4-C5 -61°; C3-C4-C5-C6 -177°; C4-C5-C6-Br7 -65° | 0.040 |
| 4 | C2-C3-C4-C5 -177°; C3-C4-C5-C6 -178°; C4-C5-C6-Br7 67° | 0.050 |
| 5 | C2-C3-C4-C5 -179°; C3-C4-C5-C6 -180°; C4-C5-C6-Br7 -179° | 0.058 |